# Calculated bond dissociation enthalpies (gas phase, 298.15 K, ±2 kJ/mol)

## C#CCC1C=C1

bond	radicals formed	bond dissociation enthalpy (kJ/mol)
C-H	[C]#CCC1C=C1 + [H]	557
C-C	[C]#C + [CH2]C1C=C1	505
C-H	C#CCC1[C]=C1 + [H]	453
C-H	C#CC[C]1C=C1 + [H]	420
C-H	C#C[CH]C1C=C1 + [H]	357
C-C	C#C[CH2] + [CH]1C=C1	332

## CSCC(C)(C)C

bond	radicals formed	bond dissociation enthalpy (kJ/mol)
C-H	[CH2]C(C)(C)CSC + [H]	428
C-H	[CH2]SCC(C)(C)C + [H]	390
C-H	CS[CH]C(C)(C)C + [H]	388
C-C	CSC[C](C)C + [CH3]	358
C-C	[CH2]SC + C[C](C)C	330
C-S	C[S] + [CH2]C(C)(C)C	306
C-S	[CH3] + CC(C)(C)C[S]	302

## CP(CC(C)(C)C)c1cccc2ncncc12

bond	radicals formed	bond dissociation enthalpy (kJ/mol)
C-H	CP(CC(C)(C)C)c1cc[c]c2ncncc12 + [H]	482
C-H	CP(CC(C)(C)C)c1c[c]cc2ncncc12 + [H]	469
C-H	CP(CC(C)(C)C)c1[c]ccc2ncncc12 + [H]	466
C-H	CP(CC(C)(C)C)c1cccc2n[c]ncc12 + [H]	455
C-H	CP(CC(C)(C)C)c1cccc2ncn[c]c12 + [H]	436
C-H	[CH2]C(C)(C)CP(C)c1cccc2ncncc12 + [H]	429
C-H	[CH2]P(CC(C)(C)C)c1cccc2ncncc12 + [H]	409
C-H	CP([CH]C(C)(C)C)c1cccc2ncncc12 + [H]	399
C-P	C[P]CC(C)(C)C + [c]1cccc2ncncc12	357
C-C	C[C](C)CP(C)c1cccc2ncncc12 + [CH3]	356
C-C	[CH2]P(C)c1cccc2ncncc12 + C[C](C)C	344
C-P	[CH3] + CC(C)(C)C[P]c1cccc2ncncc12	300
C-P	C[P]c1cccc2ncncc12 + [CH2]C(C)(C)C	291

## NCC(O)O

bond	radicals formed	bond dissociation enthalpy (kJ/mol)
O-H	NCC([O])O + [H]	442
N-H	[NH]CC(O)O + [H]	427
C-O	NC[CH]O + [OH]	418
C-H	NC[C](O)O + [H]	401
C-H	N[CH]C(O)O + [H]	394
C-N	[NH2] + [CH2]C(O)O	377
C-C	[CH2]N + O[CH]O	366

## C=CC1CCN(C(=O)OC)C1

bond	radicals formed	bond dissociation enthalpy (kJ/mol)
C-H	[CH]=CC1CCN(C(=O)OC)C1 + [H]	466
C-H	C=[C]C1CCN(C(=O)OC)C1 + [H]	454
C-C	[CH]=C + COC(=O)N1C[CH]CC1	417
C-H	C=CC1[CH]CN(C(=O)OC)C1 + [H]	416
C-O	C=CC1CCN([C]=O)C1 + C[O]	414
C-H	[CH2]OC(=O)N1CCC(C=C)C1 + [H]	414
C-N	C=CC1CC[N]C1 + CO[C]=O	402
C-H	C=CC1C[CH]N(C(=O)OC)C1 + [H]	386
C-H	C=CC1[CH]N(C(=O)OC)CC1 + [H]	386
C-O	C=CC1CCN(C([O])=O)C1 + [CH3]	360
C-H	C=C[C]1CCN(C(=O)OC)C1 + [H]	351

## C=CCC(C=C)OCC=C[N+](=O)[O-]

bond	radicals formed	bond dissociation enthalpy (kJ/mol)
C-H	C=CCC(C=C)OCC=[C][N+](=O)[O-] + [H]	490
C-H	C=CCC(C=C)OC[C]=C[N+](=O)[O-] + [H]	468
C-H	[CH]=CCC(C=C)OCC=C[N+](=O)[O-] + [H]	465
C-H	[CH]=CC(CC=C)OCC=C[N+](=O)[O-] + [H]	465
C-H	C=[C]C(CC=C)OCC=C[N+](=O)[O-] + [H]	457
C-H	C=[C]CC(C=C)OCC=C[N+](=O)[O-] + [H]	452
C-C	[CH]=C + [CH2]C(C=C)OCC=C[N+](=O)[O-]	425
C-C	[CH2]OC(C=C)CC=C + [CH]=C[N+](=O)[O-]	425
C-C	C=CC[CH]OCC=C[N+](=O)[O-] + [CH]=C	411
C-H	C=C[CH]C(C=C)OCC=C[N+](=O)[O-] + [H]	366
C-H	C=CC[C](C=C)OCC=C[N+](=O)[O-] + [H]	345
C-H	C=CCC(C=C)O[CH]C=C[N+](=O)[O-] + [H]	323
C-O	C=C[CH]CC=C + [O]CC=C[N+](=O)[O-]	312
C-N	[CH]=CCOC(C=C)CC=C + O=[N+][O-]	305
C-O	C=CCC([O])C=C + [CH2]C=C[N+](=O)[O-]	298
C-C	[CH2]C=C + C=C[CH]OCC=C[N+](=O)[O-]	246

## N#CCS(=O)(=O)NCCN

bond	radicals formed	bond dissociation enthalpy (kJ/mol)
C-C	[C]#N + [CH2]S(=O)(=O)NCCN	496
N-H	N#CCS(=O)(=O)[N]CCN + [H]	438
N-H	N#CCS(=O)(=O)NCC[NH] + [H]	420
C-H	N#C[CH]S(=O)(=O)NCCN + [H]	404
C-H	N#CCS(=O)(=O)N[CH]CN + [H]	399
C-N	N#CCS([NH])(=O)=O + [CH2]CN	397
C-H	N#CCS(=O)(=O)NC[CH]N + [H]	389
C-N	[CH2]CNS(=O)(=O)CC#N + [NH2]	373
C-C	[CH2]NS(=O)(=O)CC#N + [CH2]N	340
N-S	N#CC[S](=O)=O + [NH]CCN	333
C-S	[CH2]C#N + NCCN[S](=O)=O	263

## CN(C)C1CCN1

bond	radicals formed	bond dissociation enthalpy (kJ/mol)
C-H	CN(C)C1[CH]CN1 + [H]	428
N-H	CN(C)C1CC[N]1 + [H]	399
C-H	CN(C)C1C[CH]N1 + [H]	395
C-H	[CH2]N(C)C1CCN1 + [H]	384
C-H	CN(C)[C]1CCN1 + [H]	381
C-N	C[N]C + [CH]1CCN1	337
C-N	[CH3] + C[N]C1CCN1	330